# Reaction enthalpies from bond strengths (calculated, gas phase, 298.15 K, bond dissociation enthalpies in kcal/mol, ±0.6 kcal/mol)

C=Cc1cccc(NC(=O)CC=O)c1 + OO → O=CO + C=Cc1cccc(NC(=O)CO)c1; broken C-C in C=Cc1cccc(NC(=O)CC=O)c1 80.4, O-O in OO 50.1; formed C-O in O=CO 109.2, C-O in C=Cc1cccc(NC(=O)CO)c1 91.6; ΔH 130.5 - 200.8 = -70.3 kcal/mol

OCc1cccnc1S + O → Oc1cccnc1S + CO; broken C-C in OCc1cccnc1S 100.5, O-H in O 118.6; formed C-O in Oc1cccnc1S 111.9, C-H in CO 96.0; ΔH 219.1 - 207.9 = 11.2 kcal/mol